Calculated isomers of C6H11ClO2Si (gas phase, 298.15 K, ±0.5 kcal/mol)

isomer,relative enthalpy (kcal/mol)
C[Si](C)(C)C(=O)CC(=O)Cl,0.0
C[Si](C)(C)C(=O)C(=O)CCl,10.7
C=C[C@H](CCl)OC(=O)C[SiH3],30.1